**Interaction energies, calculated (gas phase, molecules kept rigid in the shapes that they have in contact, zero with the same shapes far apart, ±0.004 eV)**

C1CCOC1 and FF, O···F:

distance (Å),interaction energy (eV)
2.11,-0.001
2.31,-0.083
2.51,-0.100
2.71,-0.092
2.91,-0.078
3.21,-0.056
3.51,-0.039
4.01,-0.021
4.51,-0.011
5.51,-0.002
6.51,-0.001
8.51,0.000

O=[N+]([O-])C=S and CSC, C···S:

distance (Å),interaction energy (eV)
2.68,-0.158
2.88,-0.300
3.08,-0.332
3.28,-0.314
3.48,-0.276
3.78,-0.214
4.08,-0.159
4.58,-0.096
5.08,-0.058
6.08,-0.026
7.08,-0.013
9.08,-0.004

NCC[SiH2]N and c1cc[nH]c1, N···H:

distance (Å),interaction energy (eV)
1.59,-0.158
1.79,-0.330
1.99,-0.368
2.19,-0.347
2.39,-0.304
2.69,-0.235
2.99,-0.176
3.49,-0.108
3.99,-0.069
4.99,-0.032
5.99,-0.017
7.99,-0.007